Bond dissociation enthalpy by substituent, computed (gas phase, 298.15 K, ±0.5 kcal/mol):

substituent: molecule; product; bond dissociation enthalpy (kcal/mol)
carbamoyl: NC(=O)CC(N)CCO; N[C](CCO)CC(N)=O + [H]; 91.1
amino: NCC(N)CCO; NC[C](N)CCO + [H]; 89.7
dimethylamino: CN(C)CC(N)CCO; CN(C)C[C](N)CCO + [H]; 89.5
methylsulfonyl: CS(=O)(=O)CC(N)CCO; CS(=O)(=O)C[C](N)CCO + [H]; 89.4
methoxycarbonyl: COC(=O)CC(N)CCO; COC(=O)C[C](N)CCO + [H]; 91.6
carboxy: NC(CCO)CC(=O)O; N[C](CCO)CC(=O)O + [H]; 93.3
aminomethyl: NCCC(N)CCO; NCC[C](N)CCO + [H]; 92.1
vinyl: C=CCC(N)CCO; C=CC[C](N)CCO + [H]; 92.0